# Effects of one substituent (computed, isolated molecules, 298.15 K, ±0.5 kcal/mol)

## Bond dissociation enthalpy

| substituent | molecule | product | bond dissociation enthalpy (kcal/mol) |
| --- | --- | --- | --- |
| fluoromethyl | OC(CF)CCc1ccccc1 | [O]C(CF)CCc1ccccc1 + [H] | 108.2 |
| ethyl | CCC(O)CCc1ccccc1 | CCC([O])CCc1ccccc1 + [H] | 104.9 |
| H | OCCCc1ccccc1 | [O]CCCc1ccccc1 + [H] | 104.6 |
| methyl | CC(O)CCc1ccccc1 | CC([O])CCc1ccccc1 + [H] | 106.0 |
| methylthio | CSC(O)CCc1ccccc1 | CSC([O])CCc1ccccc1 + [H] | 103.2 |
| hydroxy | OC(O)CCc1ccccc1 | [O]C(O)CCc1ccccc1 + [H] | 104.8 |
| methoxy | COC(O)CCc1ccccc1 | COC([O])CCc1ccccc1 + [H] | 105.1 |
| cyanomethyl | N#CCC(O)CCc1ccccc1 | N#CCC([O])CCc1ccccc1 + [H] | 106.5 |
| chloromethyl | OC(CCl)CCc1ccccc1 | [O]C(CCl)CCc1ccccc1 + [H] | 108.6 |
| amino | NC(O)CCc1ccccc1 | NC([O])CCc1ccccc1 + [H] | 106.0 |
| trimethylsilyl | C[Si](C)(C)C(O)CCc1ccccc1 | C[Si](C)(C)C([O])CCc1ccccc1 + [H] | 93.7 |

## Oxidation of dimethyl sulfide by the hydroperoxide with CSC

| substituent | molecule | product | reaction enthalpy (kcal/mol) |
| --- | --- | --- | --- |
| cyano | N#CCC(=O)OO | N#CCC(=O)O + CS(C)=O | -49.6 |
| acetoxy | CC(=O)OCC(=O)OO | CC(=O)OCC(=O)O + CS(C)=O | -49.2 |
| trifluoromethoxy | O=C(COC(F)(F)F)OO | O=C(O)COC(F)(F)F + CS(C)=O | -49.7 |
| silyl | O=C(C[SiH3])OO | O=C(O)C[SiH3] + CS(C)=O | -46.7 |
| amino | NCC(=O)OO | NCC(=O)O + CS(C)=O | -48.4 |
| 4-fluorophenyl | O=C(Cc1ccc(F)cc1)OO | O=C(O)Cc1ccc(F)cc1 + CS(C)=O | -47.5 |
| 2-thienyl | O=C(Cc1cccs1)OO | O=C(O)Cc1cccs1 + CS(C)=O | -47.7 |
| isopropenyl | C=C(C)CC(=O)OO | C=C(C)CC(=O)O + CS(C)=O | -47.7 |
| trifluoromethyl | O=C(CC(F)(F)F)OO | O=C(O)CC(F)(F)F + CS(C)=O | -49.1 |
| methylsulfinyl | CS(=O)CC(=O)OO | CS(=O)CC(=O)O + CS(C)=O | -50.0 |
| hydroxy | O=C(CO)OO | O=C(O)CO + CS(C)=O | -49.7 |
| carboxymethyl | O=C(O)CCC(=O)OO | O=C(O)CCC(=O)O + CS(C)=O | -48.2 |